Computed conformers of OCCO (gas phase, atoms numbered as in the SMILES, hydrogens last, ±0.004 eV)

conformer,shape,ΔE (eV)
1,H5-O1-C2-C3 -51°; O1-C2-C3-O4 61°; C2-C3-O4-H10 -168°,0.000
2,H5-O1-C2-C3 -72°; O1-C2-C3-O4 -57°; C2-C3-O4-H10 43°,0.016
3,H5-O1-C2-C3 -69°; O1-C2-C3-O4 180°; C2-C3-O4-H10 70°,0.116
4,H5-O1-C2-C3 72°; O1-C2-C3-O4 -180°; C2-C3-O4-H10 -175°,0.117
5,H5-O1-C2-C3 -67°; O1-C2-C3-O4 -177°; C2-C3-O4-H10 -66°,0.124